# Bonds broken and formed (computed, gas phase, 298.15 K, bond dissociation enthalpies in kJ/mol, ±2 kJ/mol)

CCC(=NC)B(O)O + N -> CCN + CN=CB(O)O; broken C-C in CCC(=NC)B(O)O 348, N-H in N 449; formed C-N in CCN 356, C-H in CN=CB(O)O 393; ΔH 797 - 749 = 48 kJ/mol